**Bond lengths and angles of C=Cc1nccnc1CO, calculated (gas phase, atoms numbered as in the SMILES, hydrogens last)**

{"bond": "C1=C2", "length_angstrom": 1.336}
{"bond": "C2-C3", "length_angstrom": 1.469}
{"bond": "C3:N4", "length_angstrom": 1.335}
{"bond": "N4:C5", "length_angstrom": 1.331}
{"bond": "C5:C6", "length_angstrom": 1.386}
{"bond": "C6:N7", "length_angstrom": 1.335}
{"bond": "N7:C8", "length_angstrom": 1.328}
{"bond": "C8-C9", "length_angstrom": 1.511}
{"bond": "C9-O10", "length_angstrom": 1.401}
{"bond": "C8:C3", "length_angstrom": 1.408}

{"angle": "C1-C2-C3", "value_degrees": 123.4}
{"angle": "C2-C3-N4", "value_degrees": 118.4}
{"angle": "C2-C3-C8", "value_degrees": 121.0}
{"angle": "N4-C3-C8", "value_degrees": 120.6}
{"angle": "C3-N4-C5", "value_degrees": 117.3}
{"angle": "N4-C5-C6", "value_degrees": 122.0}
{"angle": "C5-C6-N7", "value_degrees": 121.2}
{"angle": "C6-N7-C8", "value_degrees": 117.4}
{"angle": "N7-C8-C9", "value_degrees": 115.8}
{"angle": "N7-C8-C3", "value_degrees": 121.5}
{"angle": "C9-C8-C3", "value_degrees": 122.8}
{"angle": "C8-C9-O10", "value_degrees": 111.9}